**Proton affinities (calculated, isolated molecules, 298.15 K, machine-learned potential, ±2 kJ/mol)**

COc1cc(C#N)nc(C(=O)O)n1

ion formed	atom	proton affinity (kJ/mol)
COc1cc(C#N)[nH+]c(C(=O)O)n1	N	872
COc1cc(C#N)nc(C(=O)O)[nH+]1	N	852
COc1cc(C#N)nc(C(O)=[OH+])n1	O	823
COc1cc(C#[NH+])nc(C(=O)O)n1	N	764
C[OH+]c1cc(C#N)nc(C(=O)O)n1	O	680

NCCCCOP(=O)(O)O

ion formed	atom	proton affinity (kJ/mol)
[NH3+]CCCCOP(=O)(O)O	N	957